## Electron affinities of radicals (calculated, isolated molecules, 298.15 K, ±0.02 eV)

radical,anion,electron affinity (eV)
CC(=O)NCC([NH])CO,CC(=O)NCC([NH-])CO,1.810
[CH2]C(=O)NCC(C)CO,[CH2-]C(=O)NCC(C)CO,1.952
[CH2]C(=O)NCC(N)CO,[CH2-]C(=O)NCC(N)CO,2.063
CC(=O)OCC(C)C[O],CC(=O)OCC(C)C[O-],2.102
[CH2]C(=O)OCC(C)CO,[CH2-]C(=O)OCC(C)CO,2.208
CC(=O)NCC(N)C[O],CC(=O)NCC(N)C[O-],2.407
CC(=O)[CH]C(O)CO,CC(=O)[CH-]C(O)CO,2.488
[CH2]C(=O)CC(O)CO,[CH2-]C(=O)CC(O)CO,2.508
CC(=O)CC(O)C[O],CC(=O)CC(O)C[O-],2.678
CC(=O)CC([O])CO,CC(=O)CC([O-])CO,2.898
CC(=O)[N]CC(C)CO,CC(=O)[N-]CC(C)CO,3.078
CC(=O)[N]CC(N)CO,CC(=O)[N-]CC(N)CO,3.157